# Reaction enthalpies from bond strengths (calculated, isolated molecules, 298.15 K, bond dissociation enthalpies in kJ/mol, ±2 kJ/mol)

C=C(C)N1CCN=N1 + F -> FN1CCN=N1 + C=CC: ΔH 250.2 kJ/mol
  broken: N-C in C=C(C)N1CCN=N1 386.1, F-H in F 570.3
  formed: N-F in FN1CCN=N1 255.8, C-H in C=CC 450.4

CC(C)(C)N1CCN=N1 + S -> SN1CCN=N1 + CC(C)C: ΔH 68.0 kJ/mol
  broken: N-C in CC(C)(C)N1CCN=N1 323.9, S-H in S 380.5
  formed: N-S in SN1CCN=N1 231.5, C-H in CC(C)C 404.9

CC1CN=NN1 + N -> NCC1CN=NN1 + [H][H]: ΔH 73.6 kJ/mol
  broken: C-H in CC1CN=NN1 427.0, N-H in N 448.6
  formed: C-N in NCC1CN=NN1 366.6, H-H in [H][H] 435.4